Bond dissociation enthalpy by substituent, computed (isolated molecules, 298.15 K, ±0.5 kcal/mol)

substituent: molecule; product; bond dissociation enthalpy (kcal/mol)
H: CNC(=O)C(N)C(N)=O; CN[C]=O + N[CH]C(N)=O; 76.6
carboxy: NC(=O)C(N)C(=O)NCC(=O)O; N[CH]C(N)=O + O=[C]NCC(=O)O; 76.1
mercapto: NC(=O)C(N)C(=O)NCS; N[CH]C(N)=O + O=[C]NCS; 77.2
methoxy: COCNC(=O)C(N)C(N)=O; COCN[C]=O + N[CH]C(N)=O; 75.9
fluoro: NC(=O)C(N)C(=O)NCF; N[CH]C(N)=O + O=[C]NCF; 76.6
formyl: NC(=O)C(N)C(=O)NCC=O; N[CH]C(N)=O + O=[C]NCC=O; 76.2
methoxycarbonyl: COC(=O)CNC(=O)C(N)C(N)=O; COC(=O)CN[C]=O + N[CH]C(N)=O; 76.2
dimethylamino: CN(C)CNC(=O)C(N)C(N)=O; CN(C)CN[C]=O + N[CH]C(N)=O; 76.2
ethyl: CCCNC(=O)C(N)C(N)=O; CCCN[C]=O + N[CH]C(N)=O; 76.7
cyclopropyl: NC(=O)C(N)C(=O)NCC1CC1; N[CH]C(N)=O + O=[C]NCC1CC1; 76.5
bromo: NC(=O)C(N)C(=O)NCBr; N[CH]C(N)=O + O=[C]NCBr; 77.6
nitro: NC(=O)C(N)C(=O)NC[N+](=O)[O-]; N[CH]C(N)=O + O=[C]NC[N+](=O)[O-]; 78.7
isopropyl: CC(C)CNC(=O)C(N)C(N)=O; CC(C)CN[C]=O + N[CH]C(N)=O; 76.7
carbamoyl: NC(=O)CNC(=O)C(N)C(N)=O; NC(=O)CN[C]=O + N[CH]C(N)=O; 76.5
ethynyl: C#CCNC(=O)C(N)C(N)=O; C#CCN[C]=O + N[CH]C(N)=O; 76.4
methylthio: CSCNC(=O)C(N)C(N)=O; CSCN[C]=O + N[CH]C(N)=O; 76.5
cyano: N#CCNC(=O)C(N)C(N)=O; N#CCN[C]=O + N[CH]C(N)=O; 77.5
tert-butyl: CC(C)(C)CNC(=O)C(N)C(N)=O; CC(C)(C)CN[C]=O + N[CH]C(N)=O; 76.9
trifluoromethoxy: NC(=O)C(N)C(=O)NCOC(F)(F)F; N[CH]C(N)=O + O=[C]NCOC(F)(F)F; 77.2
acetyl: CC(=O)CNC(=O)C(N)C(N)=O; CC(=O)CN[C]=O + N[CH]C(N)=O; 76.0
phenoxy: NC(=O)C(N)C(=O)NCOc1ccccc1; N[CH]C(N)=O + O=[C]NCOc1ccccc1; 76.9
chloro: NC(=O)C(N)C(=O)NCCl; N[CH]C(N)=O + O=[C]NCCl; 77.2
vinyl: C=CCNC(=O)C(N)C(N)=O; C=CCN[C]=O + N[CH]C(N)=O; 76.6
acetoxy: CC(=O)OCNC(=O)C(N)C(N)=O; CC(=O)OCN[C]=O + N[CH]C(N)=O; 74.2
methyl: CCNC(=O)C(N)C(N)=O; CCN[C]=O + N[CH]C(N)=O; 76.5
benzyl: NC(=O)C(N)C(=O)NCCc1ccccc1; N[CH]C(N)=O + O=[C]NCCc1ccccc1; 77.2
hydroxymethyl: NC(=O)C(N)C(=O)NCCO; N[CH]C(N)=O + O=[C]NCCO; 77.2
acetamido: CC(=O)NCNC(=O)C(N)C(N)=O; CC(=O)NCN[C]=O + N[CH]C(N)=O; 76.2
trifluoromethyl: NC(=O)C(N)C(=O)NCC(F)(F)F; N[CH]C(N)=O + O=[C]NCC(F)(F)F; 77.6
aminomethyl: NCCNC(=O)C(N)C(N)=O; NCCN[C]=O + N[CH]C(N)=O; 75.6
phenyl: NC(=O)C(N)C(=O)NCc1ccccc1; N[CH]C(N)=O + O=[C]NCc1ccccc1; 76.7
hydroxy: NC(=O)C(N)C(=O)NCO; N[CH]C(N)=O + O=[C]NCO; 77.0
amino: NCNC(=O)C(N)C(N)=O; NCN[C]=O + N[CH]C(N)=O; 76.3
methylsulfonyl: CS(=O)(=O)CNC(=O)C(N)C(N)=O; CS(=O)(=O)CN[C]=O + N[CH]C(N)=O; 77.3